Interaction energies, calculated (gas phase, molecules kept rigid in the shapes that they have in contact, zero with the same shapes far apart, ±0.1 kcal/mol):

**COCC=N and O=c1cc[nH]c(=O)[nH]1, N···H**

distance (Å)	interaction energy (kcal/mol)
1.48	-5.2
1.68	-11.1
1.88	-12.4
2.08	-11.7
2.28	-10.2
2.58	-7.9
2.88	-5.9
3.38	-3.7
3.88	-2.4
4.88	-1.1
5.88	-0.6
7.88	-0.2

**C/N=C(/N)CO and F, N···H**

distance (Å)	interaction energy (kcal/mol)
1.18	-3.8
1.38	-16.5
1.58	-19.1
1.78	-17.8
1.98	-15.2
2.28	-11.1
2.58	-7.8
3.08	-4.3
3.58	-2.5
4.58	-1.0
5.58	-0.4
7.58	-0.2